## Computed conformers of C#C[C@@H]1C[C@@H](C)CC[C@@H]1OC(C)=O (isolated molecules, atoms numbered as in the SMILES, hydrogens last, from a machine-learned potential, ±0.4 kJ/mol)

conformer: shape | energy above the lowest (kJ/mol)
1: C8-C9-O10-C11 161°; C9-O10-C11-C12 179°; C2 on C3 axial; C6 on C5 equatorial; O10 on C9 equatorial | 0.00
2: C8-C9-O10-C11 82°; C9-O10-C11-C12 179°; C2 on C3 axial; C6 on C5 equatorial; O10 on C9 equatorial | 3.26
3: C8-C9-O10-C11 85°; C9-O10-C11-C12 179°; C2 on C3 equatorial; C6 on C5 axial; O10 on C9 axial | 9.59
4: C8-C9-O10-C11 83°; C9-O10-C11-C12 177° | 26.59